## Calculated bond strengths (gas phase, 298.15 K, from a machine-learned potential, ±1.9 kJ/mol)

### COC(O)CC1CO1

| bond | radicals formed | bond dissociation enthalpy (kJ/mol) |
| --- | --- | --- |
| C-O | [CH3] (methyl radical) + [O]C(O)CC1CO1 | 357 |
| C-C | CO[CH]O + [CH2]C1CO1 | 371 |
| C-O | C[O] (methoxy radical) + O[CH]CC1CO1 | 373 |
| C-H | CO[C](O)CC1CO1 + [H] (hydrogen atom) | 404 |
| C-H | [CH2]OC(O)CC1CO1 + [H] (hydrogen atom) | 406 |
| C-C | [CH2]C(O)OC + [CH]1CO1 | 414 |
| C-H | COC(O)[CH]C1CO1 + [H] (hydrogen atom) | 414 |
| C-O | CO[CH]CC1CO1 + [OH] (hydroxyl radical) | 422 |
| C-H | COC(O)C[C]1CO1 + [H] (hydrogen atom) | 428 |
| C-H | COC(O)CC1[CH]O1 + [H] (hydrogen atom) | 436 |
| O-H | COC([O])CC1CO1 + [H] (hydrogen atom) | 448 |

### Cc1ccc(Cl)nc1

| bond | radicals formed | bond dissociation enthalpy (kJ/mol) |
| --- | --- | --- |
| C-H | [CH2]c1ccc(Cl)nc1 + [H] (hydrogen atom) | 376 |
| C-Cl | Cc1cc[c]nc1 + [Cl] (chlorine atom) | 389 |
| C-C | [CH3] (methyl radical) + Clc1cc[c]cn1 | 439 |
| C-H | Cc1[c]nc(Cl)cc1 + [H] (hydrogen atom) | 452 |
| C-H | Cc1[c]cc(Cl)nc1 + [H] (hydrogen atom) | 469 |
| C-H | Cc1c[c]c(Cl)nc1 + [H] (hydrogen atom) | 478 |

### C#CCC=COC

| bond | radicals formed | bond dissociation enthalpy (kJ/mol) |
| --- | --- | --- |
| C-O | C#CCC=C[O] + [CH3] (methyl radical) | 255 |
| C-H | C#C[CH]C=COC + [H] (hydrogen atom) | 326 |
| C-C | C#C[CH2] + [CH]=COC | 375 |
| C-H | C#CCC=CO[CH2] + [H] (hydrogen atom) | 411 |
| C-O | [CH]=CCC#C + C[O] (methoxy radical) | 422 |
| C-C | [C]#C + [CH2]C=COC | 457 |
| C-H | C#CCC=[C]OC + [H] (hydrogen atom) | 459 |
| C-H | C#CC[C]=COC + [H] (hydrogen atom) | 465 |
| C-H | [C]#CCC=COC + [H] (hydrogen atom) | 558 |

### NC(=S)CCF

| bond | radicals formed | bond dissociation enthalpy (kJ/mol) |
| --- | --- | --- |
| C-C | [CH2]C(N)=S + [CH2]F | 347 |
| C-C | N[C]=S + [CH2]CF | 361 |
| C-H | NC(=S)[CH]CF + [H] (hydrogen atom) | 381 |
| N-H | [NH]C(=S)CCF + [H] (hydrogen atom) | 407 |
| C-N | [NH2] (amino radical) + FCC[C]=S | 418 |
| C-H | NC(=S)C[CH]F + [H] (hydrogen atom) | 419 |
| C-F | [CH2]CC(N)=S + [F] (fluorine atom) | 476 |

### C=C(C)c1ccno1

| bond | radicals formed | bond dissociation enthalpy (kJ/mol) |
| --- | --- | --- |
| C-H | [CH2]C(=C)c1ccno1 + [H] (hydrogen atom) | 376 |
| C-C | C=[C]c1ccno1 + [CH3] (methyl radical) | 407 |
| C-H | [CH]=C(C)c1ccno1 + [H] (hydrogen atom) | 474 |
| C-H | C=C(C)c1c[c]no1 + [H] (hydrogen atom) | 489 |
| C-H | C=C(C)c1[c]cno1 + [H] (hydrogen atom) | 507 |
| C-C | C=[C]C + [c]1ccno1 | 512 |